Computed bond lengths and angles (gas phase, atoms numbered as in the SMILES, hydrogens last)

Cc1cc(NC(=O)[C@@H]2CCCC[C@H]3CCCC[C@H]32)cc(F)c1Cl:

bond,length (Å)
C1-C2,1.499
C2:C3,1.389
C3:C4,1.398
C4-N5,1.402
N5-C6,1.373
C6=O7,1.216
C6-C8,1.521
C8-C9,1.539
C9-C10,1.529
C10-C11,1.525
C11-C12,1.527
C12-C13,1.536
C13-C14,1.532
C14-C15,1.523
C15-C16,1.523
C16-C17,1.523
C17-C18,1.531
C4:C19,1.392
C19:C20,1.383
C20-F21,1.335
C20:C22,1.386
C22-Cl23,1.723
C22:C2,1.397
C18-C8,1.537
C18-C13,1.535

angle,value (degrees)
C1-C2-C3,121.1
C1-C2-C22,120.8
C3-C2-C22,118.1
C2-C3-C4,121.9
C3-C4-N5,117.2
C3-C4-C19,119.8
N5-C4-C19,123.0
C4-N5-C6,128.4
N5-C6-O7,123.3
N5-C6-C8,114.3
O7-C6-C8,122.3
C6-C8-C9,108.0
C6-C8-C18,108.8
C9-C8-C18,116.3

O/C=C/c1ccco1:

bond,length (Å)
O1-C2,1.357
C2=C3,1.338
C3-C4,1.444
C4:C5,1.362
C5:C6,1.431
C6:C7,1.353
C7:O8,1.363
O8:C4,1.363

angle,value (degrees)
O1-C2-C3,125.6
C2-C3-C4,123.6
C3-C4-C5,132.0
C3-C4-O8,118.1
C5-C4-O8,109.9
C4-C5-C6,106.4
C5-C6-C7,106.1
C6-C7-O8,110.6
C7-O8-C4,107.0